Reaction enthalpies from bond strengths (computed, isolated molecules, 298.15 K, bond dissociation enthalpies in kJ/mol, ±1.9 kJ/mol)

CC#CC(C)(C)C + hydrogen sulfide (S) → methanethiol (CS) + tert-butylacetylene (C#CC(C)(C)C): ΔH 35 kJ/mol
  broken: C-C in CC#CC(C)(C)C 523, S-H in hydrogen sulfide (S) 380
  formed: C-S in methanethiol (CS) 311, C-H in tert-butylacetylene (C#CC(C)(C)C) 557